Enthalpies of isomers (computed, gas phase, 298.15 K):

**C11H20 (±0.9 kJ/mol)**

isomer: relative enthalpy (kJ/mol)
C=C[C@@H]1CCC[C@H]1C(C)(C)C: 0
C=C[C@@H]1CCC[C@@H]1C(C)(C)C: 10

**C9H9Br (±0.8 kJ/mol)**

CC#C/C=C/C=C/C=C\Br: 0
CC#C/C=C/C=C/C=C/Br: 2
CC#C/C=C/C=C\C=C/Br: 7
CC#C/C=C/C=C\C=C\Br: 8

**C15H20F2N2S (±1.3 kJ/mol)**

FC(F)[C@@H]1C[C@H](CS[C@@H]2CCCc3ccncc32)CN1: 0
FC(F)[C@@H]1C[C@@H](CS[C@@H]2CCCc3ccncc32)CN1: 3
FC(F)[C@@H]1C[C@H](CS[C@H]2CCCc3ccncc32)CN1: 3
FC(F)[C@@H]1C[C@@H](CS[C@H]2CCCc3ccncc32)CN1: 5

**C7H10F3NO4 (±1 kJ/mol)**

COC(=O)C/N=C(\COC(F)(F)F)OC: 0
COC(=O)C/N=C(/COC(F)(F)F)OC: 14

**C11H15N (±0.9 kJ/mol)**

CC#C/C=C/C=C/C=C/N(C)C: 0
CC#C/C=C/C=C\C=C\N(C)C: 4
CC#C/C=C/C=C/C=C\N(C)C: 18
CC#C/C=C/C=C\C=C/N(C)C: 25

**C11H16N2O5 (±1.2 kJ/mol)**

CC[C@@H]1C[C@H](Oc2nnco2)CO[C@H](C(=O)O)C1: 0
CC[C@@H]1C[C@H](Oc2nnco2)CO[C@@H](C(=O)O)C1: 1
CC[C@@H]1C[C@@H](Oc2nnco2)CO[C@@H](C(=O)O)C1: 2
CC[C@@H]1C[C@@H](Oc2nnco2)CO[C@H](C(=O)O)C1: 9

**C11H16 (±2 kJ/mol)**

C#CC[C@@H]1CC[C@@H](C(=C)C)C1: 0
C#CC[C@@H]1CC[C@H](C2CC2)C1: 37

**C12H10F3NO (±1.1 kJ/mol)**

C=C[C@@H]1NC(=O)[C@H]1c1ccc(C(F)(F)F)cc1: 0
C=C[C@@H]1NC(=O)[C@@H]1c1ccc(C(F)(F)F)cc1: 1